# Reaction thermochemistry (calculated, gas phase, 298.15 K, ±0.7 kcal/mol)

reaction: type; heat of reaction (kcal/mol)
CN(C)c1cc2cccc(F)c2[nH]1 + ClCl (chlorine) = CN(CCl)c1cc2cccc(F)c2[nH]1 + Cl (hydrogen chloride): chlorination of a saturated carbon; -32.0
CN(C)c1cc2cccc(F)c2[nH]1 + O[N+](=O)[O-] (nitric acid) = CN(C)c1cc2c([N+](=O)[O-])ccc(F)c2[nH]1 + O (water): nitration of the aromatic ring with nitric acid; -32.5
CN(C)c1cc2cccc(F)c2[nH]1 + ClCl (chlorine) = CN(C)c1cc2cc(Cl)cc(F)c2[nH]1 + Cl (hydrogen chloride): chlorination of the aromatic ring; -29.0
CN(C)c1cc2cccc(F)c2[nH]1 + O[N+](=O)[O-] (nitric acid) = CN(C)c1cc2ccc([N+](=O)[O-])c(F)c2[nH]1 + O (water): nitration of the aromatic ring with nitric acid; -25.9
NCCC=C[N+](=O)[O-] + C (methane) = C=C[N+](=O)[O-] + CCCN: exchange of groups with methane; 6.6
NCCC=C[N+](=O)[O-] + O (water) = NCCC(O)C[N+](=O)[O-]: addition of water to the C=C bond; -14.1
NCCC=C[N+](=O)[O-] + ClCl (chlorine) = NC(Cl)CC=C[N+](=O)[O-] + Cl (hydrogen chloride): chlorination of a saturated carbon; -34.7
NCCC=C[N+](=O)[O-] + Br (hydrogen bromide) = NCCCC(Br)[N+](=O)[O-]: addition of hydrogen bromide to the C=C bond; -13.0